# Calculated geometry (isolated molecules, Å, at the energy minimum)

## C=C=CC(N)=O, C4H5NO

11
C=C=CC(N)=O C4H5NO
H 2.39 1.34 -0.73
H -0.63 -0.19 -1.43
H 0.26 -0.44 2.10
H 1.09 2.60 -0.31
C -0.94 -1.09 0.40
C 1.45 1.58 -0.25
H -1.83 -1.44 -1.39
C 0.10 -0.24 1.05
C 0.79 0.68 0.42
O -1.54 -1.93 1.04
N -1.16 -0.87 -0.91

Rotational constants (GHz): 9.661, 2.236, 1.839

## C=C=CC1CCC1, C7H10

17
C=C=CC1CCC1 C7H10
C 1.68 -1.60 -0.31
H -2.81 2.96 -0.75
C 1.31 -0.61 0.81
C -2.14 2.77 0.09
C 0.23 -0.02 -0.13
C 0.28 -1.35 -0.92
C -1.62 1.59 0.28
H 1.94 -2.61 -0.02
H 2.07 0.07 1.19
H 0.18 -1.31 -2.00
H -1.93 3.59 0.76
C -1.08 0.41 0.46
H 0.83 -1.12 1.65
H 0.65 0.79 -0.73
H -1.61 -0.32 1.07
H -0.45 -2.06 -0.52
H 2.46 -1.19 -0.95

Rotational constants (GHz): 8.619, 1.277, 1.207

## C=C=CC=O, C4H4O

9
C=C=CC=O C4H4O
H -1.73 0.43 -0.71
C 0.36 0.20 -0.58
C -1.12 -0.39 1.24
O -2.23 -0.49 1.72
H 2.04 -0.58 -1.51
C -0.87 0.13 -0.12
C 1.59 0.25 -0.99
H 2.19 1.14 -0.83
H -0.22 -0.69 1.80

Rotational constants (GHz): 35.114, 2.417, 2.297

## C=C=CCC(=O)O, C5H6O2

13
C=C=CCC(=O)O C5H6O2
H 1.60 0.59 -0.73
O -0.71 2.40 -0.07
C -0.34 -0.32 -0.76
H -0.47 -3.61 -0.53
O 1.17 2.44 1.14
H -1.72 -2.95 0.67
H -0.87 0.17 -1.57
C 0.74 0.46 -0.08
C 0.29 1.85 0.31
C -0.96 -2.76 -0.08
C -0.65 -1.54 -0.43
H 1.10 -0.05 0.81
H 0.83 3.32 1.31

Rotational constants (GHz): 7.808, 1.218, 1.131

## C=C=CCCl, C4H5Cl

10
C=C=CCCl C4H5Cl
H 2.60 0.93 0.51
C 1.67 0.79 1.05
H -0.40 -1.70 -0.23
H 1.71 0.81 2.13
Cl -1.20 -1.11 -2.36
C 0.55 0.62 0.41
H -2.08 -1.11 -0.20
H -1.19 1.28 -0.51
C -1.08 -0.93 -0.58
C -0.58 0.43 -0.22

Rotational constants (GHz): 15.387, 1.616, 1.568

## C=C=CNC(C)=O, C5H7NO

14
C=C=CNC(C)=O C5H7NO
H -1.81 0.69 -3.51
C 1.93 0.06 1.85
H 0.94 -0.16 -0.49
C 0.46 0.12 1.49
C -1.75 -0.18 -2.87
H -1.87 0.20 0.43
N 0.19 -0.02 0.15
H 2.25 1.06 2.14
H -1.97 -1.15 -3.31
C -1.12 0.04 -0.34
H 2.04 -0.59 2.71
C -1.43 -0.07 -1.60
O -0.41 0.29 2.32
H 2.55 -0.29 1.03

Rotational constants (GHz): 8.889, 1.212, 1.082